Binding of pairs of molecules, calculated (gas phase, best geometry found, against the relaxed molecules far apart, machine-learned potential, ±0.4 kJ/mol):

pair: interaction energy (kJ/mol)
- CCC(C)=C=O with CC: -9.6